A distorted molecule, computed positions (Å) and forces (kJ/mol/Å, ±0.9). Atoms in the order of the SMILES, hydrogens last

COC[C@H]1CCC=C[C@@H]1N

Energy above the relaxed shape: 241.4 kJ/mol

atom x y z Fx Fy Fz
C1 -3.195 -0.003 1.762 -75.5 -562.5 -632.3
O2 -1.957 -0.501 1.160 -70.9 36.7 62.8
C3 -1.442 0.357 0.145 -255.0 35.5 -25.7
C4 -0.164 -0.109 -0.350 389.4 -148.7 -59.1
C5 0.347 0.728 -1.536 -26.7 389.8 143.6
C6 1.606 0.265 -2.252 198.3 501.3 543.1
C7 2.622 -0.033 -1.055 174.2 29.3 -689.9
C8 2.391 -0.143 0.177 -389.1 -109.1 325.5
C9 0.998 -0.187 0.803 -53.9 197.5 -400.0
N10 0.869 -1.195 1.719 126.1 -344.7 81.4
H11 -3.999 -0.008 0.914 120.9 41.4 119.4
H12 -3.122 0.870 2.140 74.0 577.9 265.0
H13 -3.559 -0.745 2.393 -11.7 -104.0 142.2
H14 -2.165 0.410 -0.745 53.6 -1.0 111.4
H15 -1.368 1.359 0.573 13.7 25.7 -16.5
H16 -0.176 -1.125 -0.780 -57.5 -7.7 45.7
H17 0.605 1.851 -1.014 -69.9 -256.9 -152.8
H18 -0.458 0.906 -2.269 9.9 1.5 32.5
H19 1.373 -0.527 -2.769 -55.3 -413.6 -304.3
H20 2.040 1.145 -2.822 -58.2 -135.6 27.4
H21 3.667 -0.161 -1.404 -59.6 11.0 23.1
H22 3.075 -0.500 0.850 204.7 -30.9 145.2
H23 0.927 0.733 1.291 -42.2 166.0 108.1
H24 1.089 -2.118 1.283 -5.8 97.1 44.4
H25 -0.071 -1.286 1.986 -133.7 4.1 60.2

Bond to hydrogen, length, relaxed length, force on H away from its neighbour:
C1–H11 1.169 1.095 -170.0
C1–H12 0.954 1.094 639.4
C1–H13 1.040 1.086 164.6
C3–H14 1.148 1.098 -120.2
C3–H15 1.092 1.100 18.0
C4–H16 1.103 1.097 -10.1
C5–H17 1.265 1.094 -305.4
C5–H18 1.103 1.092 -28.6
C6–H19 0.974 1.094 511.0
C6–H20 1.135 1.091 -141.2
C7–H21 1.109 1.084 -64.7
C8–H22 1.024 1.083 243.0
C9–H23 1.044 1.098 199.7
N10–H24 1.044 1.014 -105.6
N10–H25 0.981 1.012 144.1